# Reaction enthalpies from bond strengths (calculated, gas phase, 298.15 K, bond dissociation enthalpies in kJ/mol, ±3 kJ/mol)

O=S(=O)(CCc1ccccc1)NCCO + C → CCO + CNS(=O)(=O)CCc1ccccc1; broken C-C in O=S(=O)(CCc1ccccc1)NCCO 347.1, C-H in C 438.0; formed C-C in CCO 363.9, C-H in CNS(=O)(=O)CCc1ccccc1 390.2; ΔH 785.1 - 754.1 = 31.0 kJ/mol